## Interaction energies, calculated (gas phase, molecules kept rigid in the shapes that they have in contact, zero with the same shapes far apart, ±0.1 kcal/mol)

### 2-pyridone (O=c1cccc[nH]1) and ethylene glycol (OCCO), H···O

| distance (Å) | interaction energy (kcal/mol) |
| --- | --- |
| 1.44 | -4.0 |
| 1.64 | -10.1 |
| 1.84 | -11.4 |
| 2.04 | -10.7 |
| 2.24 | -9.4 |
| 2.54 | -7.2 |
| 2.84 | -5.4 |
| 3.34 | -3.4 |
| 3.84 | -2.2 |
| 4.84 | -1.1 |
| 5.84 | -0.6 |
| 7.84 | -0.3 |

### O=C(O)CP and pyrrole (c1cc[nH]c1), H···N

| distance (Å) | interaction energy (kcal/mol) |
| --- | --- |
| 1.77 | -4.7 |
| 1.97 | -7.6 |
| 2.17 | -8.2 |
| 2.37 | -7.8 |
| 2.57 | -7.0 |
| 2.87 | -5.6 |
| 3.17 | -4.4 |
| 3.67 | -2.9 |
| 4.17 | -1.9 |
| 5.17 | -0.9 |
| 6.17 | -0.5 |
| 8.17 | -0.2 |

### [SiH3][C@@H]1CO1 and tetrahydrofuran (C1CCOC1), Si···O

| distance (Å) | interaction energy (kcal/mol) |
| --- | --- |
| 2.56 | -2.8 |
| 2.76 | -4.7 |
| 2.96 | -5.1 |
| 3.16 | -4.9 |
| 3.36 | -4.3 |
| 3.66 | -3.4 |
| 3.96 | -2.5 |
| 4.46 | -1.5 |
| 4.96 | -1.0 |
| 5.96 | -0.4 |
| 6.96 | -0.2 |
| 8.96 | -0.1 |

### chloride ([Cl-]) and fluoromethane (CF), Cl···C

| distance (Å) | interaction energy (kcal/mol) |
| --- | --- |
| 2.78 | -7.4 |
| 2.98 | -9.5 |
| 3.18 | -10.0 |
| 3.38 | -9.8 |
| 3.58 | -9.1 |
| 3.88 | -8.0 |
| 4.18 | -6.9 |
| 4.68 | -5.5 |
| 5.18 | -4.4 |
| 6.18 | -3.0 |
| 7.18 | -2.2 |
| 9.18 | -1.3 |

### hydrogen fluoride (F) and c1cnc[nH]1, H···N

| distance (Å) | interaction energy (kcal/mol) |
| --- | --- |
| 1.27 | -3.7 |
| 1.47 | -12.6 |
| 1.67 | -14.4 |
| 1.87 | -13.4 |
| 2.07 | -11.6 |
| 2.37 | -8.8 |
| 2.67 | -6.5 |
| 3.17 | -4.0 |
| 3.67 | -2.6 |
| 4.67 | -1.2 |
| 5.67 | -0.7 |
| 7.67 | -0.3 |

### O=C(F)[C@@H]1CO1 and acetylene (C#C), O···C

| distance (Å) | interaction energy (kcal/mol) |
| --- | --- |
| 2.75 | -1.2 |
| 2.95 | -3.0 |
| 3.15 | -3.4 |
| 3.35 | -3.2 |
| 3.55 | -2.8 |
| 3.85 | -2.1 |
| 4.15 | -1.5 |
| 4.65 | -0.9 |
| 5.15 | -0.5 |
| 6.15 | -0.2 |
| 7.15 | -0.1 |
| 9.15 | 0.0 |